## Vibrations, computed (isolated molecules, harmonic)

### C[S@@](=O)CC(=O)C[C@@H](O)C1CCC1, C9H16O3S

Harmonic vibrations (cm^-1): 33, 49, 77, 83, 135, 138, 154, 181, 200, 228, 263, 290, 348, 359, 382, 398, 451, 490, 567, 615, 652, 690, 702, 740, 777, 793, 841, 883, 912, 932, 938, 944, 964, 970, 990, 1008, 1050, 1075, 1098, 1114, 1132, 1154, 1200, 1204, 1229, 1256, 1259, 1267, 1270, 1278, 1294, 1302, 1314, 1343, 1387, 1422, 1436, 1455, 1462, 1465, 1476, 1483, 1490, 1518, 1751, 3029, 3044, 3050, 3052, 3056, 3066, 3068, 3069, 3114, 3115, 3123, 3134, 3141, 3155, 3178, 3621
Zero-point energy: 153.5 kcal/mol
Entropy at 298.15 K (vibrations below 60 cm^-1 counted as 60): 496.0 J/(mol K)
Rotational constants (GHz): 1.106, 0.457, 0.439

### C[S@@](=O)CC(=O)C[C@H](O)C1CCC1, C9H16O3S

Harmonic vibrations (cm^-1): 43, 58, 83, 106, 122, 132, 154, 184, 188, 216, 258, 295, 333, 360, 366, 419, 455, 490, 560, 591, 643, 649, 689, 724, 782, 799, 861, 886, 894, 912, 938, 964, 965, 984, 1002, 1020, 1052, 1071, 1113, 1123, 1132, 1176, 1194, 1205, 1207, 1234, 1257, 1259, 1260, 1271, 1288, 1311, 1329, 1347, 1393, 1416, 1442, 1450, 1457, 1474, 1482, 1484, 1490, 1518, 1763, 3035, 3042, 3045, 3046, 3056, 3064, 3065, 3068, 3102, 3110, 3124, 3136, 3138, 3155, 3161, 3633
Zero-point energy: 153.4 kcal/mol
Entropy at 298.15 K (vibrations below 60 cm^-1 counted as 60): 496.8 J/(mol K)
Rotational constants (GHz): 1.441, 0.367, 0.339

### C[S@@](=O)CC(=O)C[C@@H](O)CO, C6H12O4S

Harmonic vibrations (cm^-1): 42, 57, 108, 138, 155, 169, 198, 216, 251, 272, 313, 351, 371, 396, 447, 472, 531, 604, 642, 661, 682, 708, 842, 866, 892, 931, 961, 972, 995, 1055, 1077, 1097, 1120, 1144, 1168, 1194, 1244, 1250, 1293, 1346, 1350, 1396, 1415, 1437, 1446, 1448, 1456, 1460, 1467, 1504, 1756, 3037, 3044, 3050, 3073, 3085, 3099, 3108, 3146, 3156, 3166, 3704, 3771
Zero-point energy: 117.0 kcal/mol
Entropy at 298.15 K (vibrations below 60 cm^-1 counted as 60): 459.7 J/(mol K)
Rotational constants (GHz): 1.525, 0.653, 0.566

### C[S@@](=O)CC(=O)C[C@H](O)Cc1ccccc1, C12H16O3S

Harmonic vibrations (cm^-1): 21, 32, 42, 51, 85, 99, 151, 159, 188, 209, 233, 260, 287, 334, 350, 360, 389, 411, 446, 466, 509, 566, 575, 626, 629, 681, 700, 710, 733, 766, 828, 847, 857, 880, 899, 910, 929, 965, 985, 989, 1003, 1019, 1034, 1045, 1051, 1068, 1098, 1108, 1149, 1160, 1172, 1199, 1206, 1236, 1249, 1280, 1306, 1331, 1344, 1346, 1358, 1371, 1384, 1437, 1452, 1455, 1463, 1467, 1484, 1488, 1534, 1633, 1655, 1750, 3025, 3037, 3044, 3053, 3069, 3090, 3118, 3144, 3156, 3164, 3176, 3179, 3189, 3198, 3206, 3629
Zero-point energy: 164.4 kcal/mol
Entropy at 298.15 K (vibrations below 60 cm^-1 counted as 60): 538.5 J/(mol K)
Rotational constants (GHz): 0.977, 0.220, 0.205